# Enthalpies of isomers, computed (isolated molecules, 298.15 K)

## C17H21N5O2 (±1.4 kJ/mol)

isomer: relative enthalpy (kJ/mol)
O/N=C/c1cc(OCCCC[C@@H]2CCc3nccnc3N2)ccn1: 0
O/N=C\c1cc(OCCCC[C@@H]2CCc3nccnc3N2)ccn1: 4

## C13H18O3 (±3 kJ/mol)

COCC[C@@H](C)OC(=O)Cc1ccccc1: 0
CCC[C@@H](C)OC(=O)COc1ccccc1: 0
COCCC(=O)O[C@@H](C)Cc1ccccc1: 2
COC[C@@H](C)OC(=O)CCc1ccccc1: 5

## C8H8N2O3 (±1 kJ/mol)

O=C(O)/C(Cc1ccncc1)=N/O: 0
O=C(O)/C(Cc1ccncc1)=N\O: 15

## C12H21N5OS (±1.2 kJ/mol)

CS[C@@H]1CN[C@@H](/N=N/c2c[nH]cn2)C[C@H]1OC(C)C: 0
CS[C@@H]1CN[C@@H](/N=N/c2c[nH]cn2)C[C@@H]1OC(C)C: 4
CS[C@@H]1CN[C@@H](/N=N\c2c[nH]cn2)C[C@H]1OC(C)C: 31